Calculated bond dissociation enthalpy by substituent (isolated molecules, 298.15 K, ±0.02 eV)

substituent	molecule	product	bond dissociation enthalpy (eV)
bromo	O=C(CS)Nc1cccc(Br)c1	[NH]C(=O)CS + Brc1c[c]ccc1	4.853
chloro	O=C(CS)Nc1cccc(Cl)c1	[NH]C(=O)CS + Clc1c[c]ccc1	4.854
fluoro	O=C(CS)Nc1cccc(F)c1	[NH]C(=O)CS + Fc1c[c]ccc1	4.866
isopropyl	CC(C)c1cccc(NC(=O)CS)c1	CC(C)c1c[c]ccc1 + [NH]C(=O)CS	4.867
vinyl	C=Cc1cccc(NC(=O)CS)c1	C=Cc1c[c]ccc1 + [NH]C(=O)CS	4.867
aminomethyl	NCc1cccc(NC(=O)CS)c1	NCc1c[c]ccc1 + [NH]C(=O)CS	4.871
cyano	N#Cc1cccc(NC(=O)CS)c1	N#Cc1c[c]ccc1 + [NH]C(=O)CS	4.875
methoxycarbonyl	COC(=O)c1cccc(NC(=O)CS)c1	COC(=O)c1c[c]ccc1 + [NH]C(=O)CS	4.878
acetyl	CC(=O)c1cccc(NC(=O)CS)c1	CC(=O)c1c[c]ccc1 + [NH]C(=O)CS	4.879
methoxy	COc1cccc(NC(=O)CS)c1	COc1c[c]ccc1 + [NH]C(=O)CS	4.884
methylsulfonyl	CS(=O)(=O)c1cccc(NC(=O)CS)c1	CS(=O)(=O)c1c[c]ccc1 + [NH]C(=O)CS	4.884
hydroxy	O=C(CS)Nc1cccc(O)c1	[NH]C(=O)CS + Oc1c[c]ccc1	4.893